Calculated forces (±0.009 eV/Å), one bond to hydrogen stretched or pressed. Atoms in the order of the SMILES, hydrogens last

molecule                 bond    relaxed length (Å)  length (Å)  force on H, away from its neighbour (eV/Å)  energy above the relaxed shape (eV)
C=C[C@H](O/C=C\CN)N(C)C  C7–H19  1.09                0.96        6.26                                        0.36
COC(=O)CC(=O)[C@H](O)Br  C8–H16  1.08                1.00        3.87                                        0.15
COC/C=N/C(=O)CC#N        C3–H15  1.10                1.43        -4.41                                       0.98